Reaction energies, calculated (gas phase, 298.15 K, from a machine-learned potential, ±3 kJ/mol)

reaction	ΔH (kJ/mol)
CC(=O)COC(=O)COCCl + hydrogen chloride, Cl = COCC(=O)OCC(C)=O + chlorine, ClCl	135.0
CN=C(C)COC(=O)COC + water, O = COCC(=O)OCC(C)=O + methylamine, CN	-0.6